Conformers, calculated (isolated molecules, atoms numbered as in the SMILES, hydrogens last, from a machine-learned potential, ±0.1 kcal/mol)

**C#C[C@H]1C=C(CCl)C1**

conformer,shape,relative energy (kcal/mol)
1,C4-C5-C6-Cl7 -120°,0.00
2,C4-C5-C6-Cl7 122°,0.19

**C#C[C@H]1C=C(N(C)C)C1**

conformer,shape,relative energy (kcal/mol)
1,C4-C5-N6-C7 149°,0.00
2,C4-C5-N6-C7 -149°,0.23

**C#C[C@H]1C=C(OC)C1**

conformer,shape,relative energy (kcal/mol)
1,C4-C5-O6-C7 1°,0.00
2,C4-C5-O6-C7 180°,3.11

**C#CCC1=C[C@H](C(C)C)C1**

conformer,shape,relative energy (kcal/mol)
1,C2-C3-C4-C5 125°; C5-C6-C7-C8 -170°,0.00
2,C2-C3-C4-C5 -122°; C5-C6-C7-C8 66°,0.09
3,C2-C3-C4-C5 125°; C5-C6-C7-C8 -46°,0.98
4,C2-C3-C4-C5 -124°; C5-C6-C7-C8 -45°,1.12

**C#CCC1=C[C@H](CC=C)C1**

conformer,shape,relative energy (kcal/mol)
1,C2-C3-C4-C5 1°; C5-C6-C7-C8 -172°; C6-C7-C8-C9 117°,0.00
2,C2-C3-C4-C5 125°; C5-C6-C7-C8 -171°; C6-C7-C8-C9 114°,0.50
3,C2-C3-C4-C5 125°; C5-C6-C7-C8 71°; C6-C7-C8-C9 -114°,0.55
4,C2-C3-C4-C5 -124°; C5-C6-C7-C8 -171°; C6-C7-C8-C9 116°,0.58
5,C2-C3-C4-C5 -124°; C5-C6-C7-C8 -170°; C6-C7-C8-C9 -119°,0.82

**C#CCC1=C[C@H](CCl)C1**

conformer,shape,relative energy (kcal/mol)
1,C2-C3-C4-C5 125°; C5-C6-C7-Cl8 -170°,0.00
2,C2-C3-C4-C5 126°; C5-C6-C7-Cl8 71°,0.10
3,C2-C3-C4-C5 -124°; C5-C6-C7-Cl8 -170°,0.10
4,C2-C3-C4-C5 -124°; C5-C6-C7-Cl8 71°,0.23
5,C2-C3-C4-C5 -125°; C5-C6-C7-Cl8 -49°,0.77